Computed electron affinities of radicals (isolated molecules, 298.15 K, from a machine-learned potential, ±2 kJ/mol)

{"radical": "[NH]C(O)(CCc1ccccc1)c1ccccc1", "anion": "[NH-]C(O)(CCc1ccccc1)c1ccccc1", "electron_affinity_kj_per_mol": 180.2}
{"radical": "NC([O])(CCc1ccccc1)c1ccccc1", "anion": "NC([O-])(CCc1ccccc1)c1ccccc1", "electron_affinity_kj_per_mol": 255.3}
{"radical": "CC(CC[S])N(C)C", "anion": "CC(CC[S-])N(C)C", "electron_affinity_kj_per_mol": 183.2}
{"radical": "CC(C)c1cnc2c(c1)CC(C(C)(C)C)[N]C2", "anion": "CC(C)c1cnc2c(c1)CC(C(C)(C)C)[N-]C2", "electron_affinity_kj_per_mol": 118.4}
{"radical": "[CH2]C(=O)Oc1cc(N(C)C)ccn1", "anion": "[CH2-]C(=O)Oc1cc(N(C)C)ccn1", "electron_affinity_kj_per_mol": 211.9}
{"radical": "COC(=O)[CH]NCSC", "anion": "COC(=O)[CH-]NCSC", "electron_affinity_kj_per_mol": 119.7}
{"radical": "CS[C](N)C(=O)OCC(N)=O", "anion": "CS[C-](N)C(=O)OCC(N)=O", "electron_affinity_kj_per_mol": 182.7}
{"radical": "CSC(N)C(=O)O[CH]C(N)=O", "anion": "CSC(N)C(=O)O[CH-]C(N)=O", "electron_affinity_kj_per_mol": 181.2}
{"radical": "CSC(N)C(=O)OCC([NH])=O", "anion": "CSC(N)C(=O)OCC([NH-])=O", "electron_affinity_kj_per_mol": 305.9}
{"radical": "O=C[CH]OC(=O)O", "anion": "O=C[CH-]OC(=O)O", "electron_affinity_kj_per_mol": 205.1}
{"radical": "[O]C(=O)OCC=O", "anion": "O=CCOC(=O)[O-]", "electron_affinity_kj_per_mol": 402.6}
{"radical": "[CH2]S(=O)(=O)CSCC=O", "anion": "[CH2-]S(=O)(=O)CSCC=O", "electron_affinity_kj_per_mol": 247.1}
{"radical": "CS(=O)(=O)[CH]SCC=O", "anion": "CS(=O)(=O)[CH-]SCC=O", "electron_affinity_kj_per_mol": 253.4}
{"radical": "CS(=O)(=O)CS[CH]C=O", "anion": "CS(=O)(=O)CS[CH-]C=O", "electron_affinity_kj_per_mol": 248.6}
{"radical": "CCC1(C(F)(F)F)CC(Cl)C(C)C[N]1", "anion": "CCC1(C(F)(F)F)CC(Cl)C(C)C[N-]1", "electron_affinity_kj_per_mol": 171.2}